Bond dissociation enthalpy by substituent (calculated, gas phase, 298.15 K, ±0.5 kcal/mol)

substituent  molecule               product                           bond dissociation enthalpy (kcal/mol)
benzyl       CC(=O)CCCCCc1ccccc1    [CH2]C(C)=O + [CH2]CCCc1ccccc1    83.8
ethyl        CCCCCCC(C)=O           [CH2]CCCC + [CH2]C(C)=O           83.9
amino        CC(=O)CCCCN            [CH2]C(C)=O + [CH2]CCN            84.3
bromo        CC(=O)CCCCBr           [CH2]C(C)=O + [CH2]CCBr           84.6
azido        CC(=O)CCCCN=[N+]=[N-]  [CH2]C(C)=O + [CH2]CCN=[N+]=[N-]  84.7
acetamido    CC(=O)CCCCNC(C)=O      [CH2]C(C)=O + [CH2]CCNC(C)=O      85.5
hydroxy      CC(=O)CCCCO            [CH2]C(C)=O + [CH2]CCO            86.3
acetyl       CC(=O)CCCCC(C)=O       [CH2]C(C)=O + [CH2]CCC(C)=O       86.5